Computed electron affinities of radicals (gas phase, 298.15 K, from a machine-learned potential, ±0.5 kcal/mol)

radical,anion,electron affinity (kcal/mol)
C=C(C)C1=CC=N[N]1,C=C(C)c1ccn[n-]1,65.0
C=CCC1=N[N]C=C1,C=CCc1cc[n-]n1,66.9
C=CC1=CC(F)=N[N]1,C=Cc1cc(F)n[n-]1,70.0
C=Cc1cc([S])[nH]n1,C=Cc1cc([S-])[nH]n1,60.1
C=CC1=N[N]C(S)=C1,C=Cc1cc(S)[n-]n1,65.6
CC#CC1=CC=N[N]1,CC#Cc1ccn[n-]1,67.8
CC(C)C1=CC=N[N]1,CC(C)c1ccn[n-]1,65.7
CCc1cc([S])[nH]n1,CCc1cc([S-])[nH]n1,56.8
CCC1=N[N]C(S)=C1,CCc1cc(S)[n-]n1,63.1
CCC1=N[N]C=C1,CCc1cc[n-]n1,64.4
CCC1=CC=N[N]1,CCc1ccn[n-]1,64.4
CN(C)C1=N[N]C=C1,CN(C)c1cc[n-]n1,48.3
CN(C)C1=CC=N[N]1,CN(C)c1ccn[n-]1,48.3